## Computed enthalpies of isomers (isolated molecules, 298.15 K)

### C8H14O2S (±2 kJ/mol)

{"isomer": "CC(=O)O[C@H](CS)C1CCC1", "relative_enthalpy_kj_per_mol": 0.0}
{"isomer": "CSC[C@H](OC(C)=O)C1CC1", "relative_enthalpy_kj_per_mol": 12.3}
{"isomer": "CS[C@H](CC1CC1)OC(C)=O", "relative_enthalpy_kj_per_mol": 19.8}

### C18H24NO2P (±4 kJ/mol)

{"isomer": "CP(C)c1cccc([C@H](O)C[C@@H](N)c2ccccc2CO)c1", "relative_enthalpy_kj_per_mol": 0.0}
{"isomer": "CP(C)c1nc(C(C)(C)C)ccc1Oc1ccccc1CO", "relative_enthalpy_kj_per_mol": 12.7}

### C20H26NOP (±1.4 kJ/mol)

{"isomer": "C[C@H]1[C@@H](NC(=O)c2cccc3ccccc23)CCC[C@H]1P(C)C", "relative_enthalpy_kj_per_mol": 0.0}
{"isomer": "C[C@H]1[C@H](NC(=O)c2cccc3ccccc23)CCC[C@@H]1P(C)C", "relative_enthalpy_kj_per_mol": 2.1}
{"isomer": "C[C@H]1[C@H](NC(=O)c2cccc3ccccc23)CCC[C@H]1P(C)C", "relative_enthalpy_kj_per_mol": 4.1}
{"isomer": "C[C@@H]1[C@H](NC(=O)c2cccc3ccccc23)CCC[C@H]1P(C)C", "relative_enthalpy_kj_per_mol": 5.4}

### C14H17FN4O4S (±1.4 kJ/mol)

{"isomer": "O=C(CNc1ccccc1F)N[C@]1([N+](=O)[O-])CCS[C@@H](/C=N/O)C1", "relative_enthalpy_kj_per_mol": 0.0}
{"isomer": "O=C(CNc1ccccc1F)N[C@]1([N+](=O)[O-])CCS[C@H](/C=N/O)C1", "relative_enthalpy_kj_per_mol": 3.5}
{"isomer": "O=C(CNc1ccccc1F)N[C@]1([N+](=O)[O-])CCS[C@H](/C=N\\O)C1", "relative_enthalpy_kj_per_mol": 20.4}
{"isomer": "O=C(CNc1ccccc1F)N[C@]1([N+](=O)[O-])CCS[C@@H](/C=N\\O)C1", "relative_enthalpy_kj_per_mol": 21.9}

### C10H12O2 (±2 kJ/mol)

{"isomer": "C=C(C)COC(=O)/C=C/C#CC", "relative_enthalpy_kj_per_mol": 0.0}
{"isomer": "OCCC=C=CCc1ccco1", "relative_enthalpy_kj_per_mol": 13.1}
{"isomer": "C#CC/C=C/C(=O)OCC(=C)C", "relative_enthalpy_kj_per_mol": 25.2}

### C5H9ClS2 (±1.5 kJ/mol)

{"isomer": "C=C(C)CSSCCl", "relative_enthalpy_kj_per_mol": 0.0}
{"isomer": "ClCSSCC1CC1", "relative_enthalpy_kj_per_mol": 42.6}